## Conformers, calculated (isolated molecules, atoms numbered as in the SMILES, hydrogens last, ±0.4 kJ/mol)

### C=C[C@H]1C[C@@H](F)CCC1=O

conformer,shape,ΔE (kJ/mol)
1,C1-C2-C3-C4 111°,0.0
2,C1-C2-C3-C4 5°,0.7
3,C1-C2-C3-C4 127°,1.2
4,C1-C2-C3-C4 -4°,5.8
5,C1-C2-C3-C4 3°,11.3

### N#Cc1ccc([C@H](O)S)cc1

conformer,shape,ΔE (kJ/mol)
1,C5-C6-C7-O8 -164°; C6-C7-O8-H15 -167°; C6-C7-S9-H16 52°,0.0
2,C5-C6-C7-O8 -179°; C6-C7-O8-H15 -79°; C6-C7-S9-H16 -172°,2.6
3,C5-C6-C7-O8 -141°; C6-C7-O8-H15 63°; C6-C7-S9-H16 -177°,10.2
4,C5-C6-C7-O8 -145°; C6-C7-O8-H15 -179°; C6-C7-S9-H16 -75°,10.7
5,C5-C6-C7-O8 -152°; C6-C7-O8-H15 60°; C6-C7-S9-H16 49°,11.2

### C=CO[C@H](/C=C\CC(C)=O)c1ccc(OC)cc1

conformer,shape,ΔE (kJ/mol)
1,C1-C2-O3-C4 2°; C2-O3-C4-C5 -73°; O3-C4-C5-C6 164°; C5-C6-C7-C8 120°; C6-C7-C8-C9 -86°,0.0
2,C1-C2-O3-C4 -2°; C2-O3-C4-C5 -166°; O3-C4-C5-C6 131°; C5-C6-C7-C8 118°; C6-C7-C8-C9 -84°,2.0
3,C1-C2-O3-C4 1°; C2-O3-C4-C5 -164°; O3-C4-C5-C6 162°; C5-C6-C7-C8 -72°; C6-C7-C8-C9 -66°,2.5
4,C1-C2-O3-C4 -2°; C2-O3-C4-C5 -74°; O3-C4-C5-C6 164°; C5-C6-C7-C8 -77°; C6-C7-C8-C9 -71°,3.5
5,C1-C2-O3-C4 -3°; C2-O3-C4-C5 -77°; O3-C4-C5-C6 145°; C5-C6-C7-C8 -108°; C6-C7-C8-C9 -76°,5.7

### O=[N+]([O-])COS(=O)(=O)O

conformer,shape,ΔE (kJ/mol)
1,O1-N2-C4-O5 -15°; N2-C4-O5-S6 81°; C4-O5-S6-O7 9°; O5-S6-O9-H12 54°; hydrogen bond O9-H···O1 1.89 Å,0.0
2,O1-N2-C4-O5 171°; N2-C4-O5-S6 98°; C4-O5-S6-O7 51°; O5-S6-O9-H12 -52°; hydrogen bond O9-H···O3 2.20 Å,9.8